# Conformers, computed (isolated molecules, atoms numbered as in the SMILES, hydrogens last, machine-learned potential, ±0.4 kJ/mol)

## O/N=C\c1conc1O

conformer: shape, energy above the lowest (kJ/mol)
- 1: H10-O1-N2-C3 -180°; N2-C3-C4-C5 0°; N7-C8-O9-H13 0°, 0.00
- 2: H10-O1-N2-C3 179°; N2-C3-C4-C5 170°; N7-C8-O9-H13 -173°; hydrogen bond O9-H···O1 1.75 Å, 6.95
- 3: H10-O1-N2-C3 -180°; N2-C3-C4-C5 0°; N7-C8-O9-H13 -179°, 20.36
- 4: H10-O1-N2-C3 -179°; N2-C3-C4-C5 -137°; N7-C8-O9-H13 -1°, 23.18

## O/N=C/c1cscc1[C@H](O)CO[C@@H]1C[C@H]2CCS[C@@]23CCNC[C@@H]13

- 1: H25-O1-N2-C3 -174°; N2-C3-C4-C5 173°; C7-C8-C9-O10 -129°; C8-C9-O10-H30 -59°; C8-C9-C11-O12 -173°; S18 on C19 axial; C15 on C19 equatorial; C13 on C24 axial; hydrogen bond O10-H···N2 1.86 Å, 0.00
- 2: H25-O1-N2-C3 -180°; N2-C3-C4-C5 172°; C7-C8-C9-O10 -140°; C8-C9-O10-H30 -55°; C8-C9-C11-O12 63°; S18 on C19 axial; C15 on C19 equatorial; C13 on C24 axial; hydrogen bond O10-H···N2 1.85 Å, 8.43
- 3: H25-O1-N2-C3 -179°; N2-C3-C4-C5 172°; C7-C8-C9-O10 -125°; C8-C9-O10-H30 -66°; C8-C9-C11-O12 -175°; S18 on C19 axial; C15 on C19 equatorial; C13 on C24 axial; hydrogen bond O10-H···N2 1.96 Å, 10.46
- 4: H25-O1-N2-C3 -179°; N2-C3-C4-C5 -27°; C7-C8-C9-O10 -130°; C8-C9-O10-H30 -165°; C8-C9-C11-O12 173°; S18 on C19 axial; C15 on C19 equatorial; C13 on C24 axial; hydrogen bond O10-H···O12 2.15 Å, 11.61
- 5: H25-O1-N2-C3 -176°; N2-C3-C4-C5 -169°; C7-C8-C9-O10 50°; C8-C9-O10-H30 63°; C8-C9-C11-O12 -51°; S18 on C19 axial; C15 on C19 equatorial; C13 on C24 axial, 14.20

## O/N=C/c1cscn1

- 1: H9-O1-N2-C3 -180°; N2-C3-C4-C5 1°, 0.00
- 2: H9-O1-N2-C3 -180°; N2-C3-C4-C5 180°, 8.46

## O/N=C\c1cscn1

- 1: H9-O1-N2-C3 -180°; N2-C3-C4-C5 0°, 0.00
- 2: H9-O1-N2-C3 0°; N2-C3-C4-C5 -180°; hydrogen bond O1-H···N8 1.81 Å, 8.34
- 3: H9-O1-N2-C3 -180°; N2-C3-C4-C5 179°, 23.02

## O/N=C/c1n[nH]c2ccc3c(c12)CCSCC3

- 1: H18-O1-N2-C3 -179°; N2-C3-C4-N5 -163°, 0.00
- 2: H18-O1-N2-C3 179°; N2-C3-C4-N5 172°, 8.80
- 3: H18-O1-N2-C3 -179°; N2-C3-C4-N5 41°, 11.61

## O/N=C\c1n[nH]c2ccc3c(c12)CCSCC3

- 1: H18-O1-N2-C3 3°; N2-C3-C4-N5 -6°; hydrogen bond O1-H···N5 1.77 Å, 0.00
- 2: H18-O1-N2-C3 177°; N2-C3-C4-N5 -123°, 0.87